# Geometry, calculated (gas phase, Å, at the energy minimum)

## O=C(N[C@H]1CC[C@H]2CCCC[C@@H]21)[C@H]1CCC[C@H]2CCCC[C@H]21, C20H33NO

55
C20H33NO
C 0.5205 1.4840 -5.1895
H -0.8412 -1.4471 -1.9037
H -0.9209 0.5165 -3.0136
C 1.6815 -0.2992 -3.7946
C -0.1761 -0.8692 5.6842
C 0.0786 2.1898 -3.9129
H -0.4161 1.4639 1.7400
C 0.8029 -1.5006 -4.1441
C -2.4261 0.6345 1.7675
H 2.6826 -0.6922 -3.5812
H 2.0841 -0.9774 -1.1770
H -0.9678 -0.9432 0.1682
C 0.1853 -1.7796 -1.7215
C 1.0761 -0.5916 -1.3631
H -0.0263 -0.9424 6.7614
H 0.8365 2.9257 -3.6281
H 1.3897 -1.1131 3.1255
H 0.9906 0.8992 5.3476
H -0.2752 0.8150 -5.5278
H -0.9430 -1.2477 2.9754
C -0.5719 -0.2153 3.0441
O 1.4401 1.0718 0.3097
H -0.2093 -1.8938 5.3052
C 0.9939 -0.1441 5.0232
H 1.7004 -2.8835 -2.7657
C 0.8915 -0.2128 3.4892
C -0.8981 0.4851 1.7299
C -0.0977 1.1944 -2.7705
H 2.6076 1.3989 -4.7223
H -1.7367 0.5626 6.1662
H -0.8494 2.7383 -4.0820
H 1.4099 0.6327 3.0345
H 0.0645 -3.3177 -3.2322
H 0.6774 2.2094 -5.9893
C 0.7076 -2.4745 -2.9757
C -1.5117 -0.1631 5.3826
H -3.3155 1.6076 3.5346
H 1.2164 -2.0041 -5.0208
H -0.2022 -1.1712 -4.4189
C -1.4660 0.5347 4.0239
H -0.3803 1.7206 -1.8564
H 0.1559 -2.4908 -0.8923
C 1.8039 0.6934 -4.9521
H -2.3238 -0.8942 5.3898
C 0.7201 0.1702 -0.0948
C 1.1939 0.4117 -2.5243
H -3.4594 -0.1394 3.5261
N -0.4309 -0.1773 0.5326
H -1.0251 1.5297 4.1515
H -2.8854 -0.2370 1.2952
H 1.9428 -0.5669 5.3536
H 2.0986 0.1618 -5.8601
H 1.9551 1.1393 -2.2293
H -2.7562 1.5103 1.2118
C -2.7959 0.6879 3.2701

Rotational constants (GHz): 0.683, 0.121, 0.116

## O=C(N[C@H]1CC[C@H]2CCCC[C@H]2C1)N[C@H]1CC[C@@H]2CCN[C@@H]2C1, C19H33N3O

56
C19H33N3O
C 1.1309 -0.2264 -0.0713
H 2.6104 1.6552 -6.6524
H -4.2112 -1.0398 5.0162
C 0.0893 -2.6775 4.0677
H 4.0484 1.7872 -4.6063
H 1.0698 4.3520 -4.0116
H 0.6976 3.5471 -6.1842
C -3.2692 -2.6992 2.1271
H 3.2493 3.7988 -3.6622
H -1.7657 -3.7300 4.1973
C -3.6869 -1.7987 4.4332
H -3.4831 -2.5711 1.0638
C -1.7571 -2.6528 2.3535
N 1.0436 -0.2684 1.3055
C 2.6233 2.8964 -3.6099
C -2.1828 -1.7030 4.6679
C 1.1083 2.7885 -5.5204
H 0.8193 -2.2994 1.4380
H -1.9533 -1.8434 5.7270
C 1.8031 1.1091 -2.0033
H 2.3594 0.2223 -2.3041
H -3.7474 -0.6507 2.6164
H -3.6355 -3.6915 2.4073
C 2.6751 2.3518 -2.1936
O 0.9110 -1.1934 -0.7797
H -1.8445 -0.6964 4.4076
H -4.0421 -2.7722 4.7858
C 0.1310 2.6132 -3.1593
H 1.8135 -1.4824 3.5403
H 0.0272 3.1766 -2.2275
H 0.5483 -3.5766 3.6462
H 3.7053 2.1310 -1.9044
C 2.5436 2.4157 -5.8762
C 1.1851 3.2685 -4.0550
H 2.0165 1.5952 0.0418
H -0.8413 2.6512 -3.6544
C -1.1121 -1.4237 1.7131
H 0.6806 0.6265 -3.7671
H 0.3706 -0.5394 3.8819
H -1.3205 -1.4140 0.6419
N 1.4920 1.0013 -0.5782
H 0.4745 1.9044 -5.5895
C 0.3991 -1.4177 1.9248
N 3.0438 1.9067 -4.6025
C -4.0174 -1.6558 2.9516
H 0.3093 -2.6830 5.1376
C -1.4229 -2.7484 3.8498
H 2.3220 3.1457 -1.5269
H -0.2766 0.6604 -2.3007
H 3.0917 3.3064 -6.2152
C 0.5160 1.1755 -2.8399
H 0.8627 0.6162 1.7531
H -1.3165 -3.5286 1.8634
C 0.7309 -1.4589 3.4082
H -1.5249 -0.5022 2.1361
H -5.0918 -1.7584 2.7915

Rotational constants (GHz): 0.700, 0.087, 0.083